Bonds broken and formed, computed (isolated molecules, 298.15 K, bond dissociation enthalpies in kcal/mol, machine-learned potential, ±0.5 kcal/mol)

O=CC1CCN(O)C1 + hydrogen bromide (Br) → ON1CCC(Br)C1 + formaldehyde (C=O); broken C-C in O=CC1CCN(O)C1 81.7, Br-H in hydrogen bromide (Br) 87.2; formed C-Br in ON1CCC(Br)C1 69.1, C-H in formaldehyde (C=O) 88.1; ΔH 168.9 - 157.2 = 11.7 kcal/mol

O=CC1CCN(c2ccccc2)C1 + methane (C) → CC(=O)C1CCN(c2ccccc2)C1 + hydrogen ([H][H]); broken C-H in O=CC1CCN(c2ccccc2)C1 89.8, C-H in methane (C) 104.7; formed C-C in CC(=O)C1CCN(c2ccccc2)C1 84.6, H-H in hydrogen ([H][H]) 104.1; ΔH 194.5 - 188.7 = 5.8 kcal/mol